**Proton affinities of CP(C)c1nc2c([nH]1)NC(C(=O)Cn1cccc1Br)C2 (computed, isolated molecules, 298.15 K, ±0.7 kcal/mol)**

ion formed,atom,proton affinity (kcal/mol)
CP(C)c1[nH]c2c([nH+]1)CC(C(=O)Cn1cccc1Br)N2,N,236.3
C[PH+](C)c1nc2c([nH]1)NC(C(=O)Cn1cccc1Br)C2,P,230.2
CP(C)c1nc2c([nH]1)[NH2+]C(C(=O)Cn1cccc1Br)C2,N,220.9